## Computed bonds broken and formed (isolated molecules, 298.15 K, bond dissociation enthalpies in kJ/mol, ±2 kJ/mol)

C=CCC1C(=O)NC(=O)C1CO + hydrogen bromide (Br) -> C=CCBr + O=C1CC(CO)C(=O)N1
Broken: C-C in C=CCC1C(=O)NC(=O)C1CO 297, Br-H in hydrogen bromide (Br) 365
Formed: C-Br in C=CCBr 235, C-H in O=C1CC(CO)C(=O)N1 399
ΔH = 662 - 634 = 28 kJ/mol